**Reaction thermochemistry, calculated (isolated molecules, 298.15 K, ±0.03 eV)**

reaction: ΔH (eV); ΔG (eV)
- O=[N+]([O-])c1ccc(BCCCO)cc1 = O=CCCBc1ccc([N+](=O)[O-])cc1 + [H][H]: 0.692; 0.285
- O=[N+]([O-])c1ccc(BCCCO)cc1 + 3 [H][H] = Nc1ccc(BCCCO)cc1 + 2 O: -4.872; -4.769
- O=[N+]([O-])c1ccc(BCCCO)cc1 + C = CBc1ccc([N+](=O)[O-])cc1 + CCCO: 0.013; -0.136
- O=[N+]([O-])c1ccc(BCCCO)cc1 + C = CCBc1ccc([N+](=O)[O-])cc1 + CCO: 0.126; -0.010
- O=[N+]([O-])c1ccc(BCCCO)cc1 + ClCl = O=[N+]([O-])c1ccc(BCCCO)cc1Cl + Cl: -0.979; -0.952
- O=[N+]([O-])c1ccc(BCCCO)cc1 + ClCl = O=[N+]([O-])c1ccc(BCC(Cl)CO)cc1 + Cl: -1.446; -1.414
- CN(C)c1cc(CO)ccc1CN + O[N+](=O)[O-] = CN(C)c1cc(CO)cc([N+](=O)[O-])c1CN + O: -1.257; -1.164
- CN(C)c1cc(CO)ccc1CN + ClCl = CN(C)c1cc(CO)cc(Cl)c1CN + Cl: -1.310; -1.261
- CN(C)c1cc(CO)ccc1CN + ClCl = CN(C)c1cc(C(O)Cl)ccc1CN + Cl: -1.442; -1.399
- CN(C)c1cc(CO)ccc1CN + C = CO + Cc1ccc(CN)c(N(C)C)c1: 0.215; 0.107
- CN(C)c1cc(CO)ccc1CN + O[N+](=O)[O-] = CN(C)c1c(CN)ccc(CO)c1[N+](=O)[O-] + O: -1.145; -1.053
- CN(C)c1cc(CO)ccc1CN = CN(C)c1cc(C=O)ccc1CN + [H][H]: 0.572; 0.213
- CN(C)c1cc(CO)ccc1CN + ClCl = CN(C)c1c(CN)ccc(CO)c1Cl + Cl: -1.169; -1.144
- CN(C)c1cc(CO)ccc1CN + C = CN + Cc1ccc(CO)cc1N(C)C: 0.180; 0.094
- O=C1OC(F)CC1Br + ClCl = O=C1OC(F)CC1(Cl)Br + Cl: -0.990; -0.956
- O=C1OC(F)CC1Br + ClCl = O=C1OC(F)C(Cl)C1Br + Cl: -1.110; -1.084
- O=C1OC(F)CC1Br + Cl = O=C1OC(F)CC1Cl + Br: 0.091; 0.090
- O=C1OC(F)CC1Br = O=C1C=CC(F)O1 + Br: 0.564; 0.103
- O=C1OC(F)CC1Br + N = NC1CC(F)OC1=O + Br: -0.026; -0.001